# Computed vibrations (gas phase, harmonic)

## CNc1ccccc1/C=C/c1ccc2ccncc2c1, C18H16N2

Harmonic vibrations (cm^-1): 17, 38, 49, 79, 114, 143, 160, 177, 181, 216, 262, 272, 290, 333, 349, 402, 418, 472, 477, 480, 503, 514, 532, 548, 566, 622, 634, 658, 660, 743, 756, 765, 788, 800, 807, 825, 856, 859, 867, 882, 905, 908, 952, 954, 974, 982, 986, 991, 1001, 1056, 1064, 1088, 1111, 1154, 1163, 1170, 1177, 1188, 1207, 1226, 1242, 1283, 1285, 1298, 1304, 1331, 1336, 1348, 1368, 1390, 1430, 1452, 1464, 1476, 1487, 1499, 1501, 1530, 1545, 1550, 1606, 1628, 1634, 1652, 1673, 1682, 2999, 3087, 3138, 3144, 3146, 3151, 3166, 3179, 3179, 3181, 3188, 3198, 3199, 3206, 3214, 3607
Zero-point energy: 8.019 eV
Entropy at 298.15 K (vibrations below 60 cm^-1 counted as 60): 540.7 J/(mol K)
Rotational constants (GHz): 0.983, 0.125, 0.114

## CNc1ccccc1/C=C\c1ccc2ccncc2c1, C18H16N2

Harmonic vibrations (cm^-1): 14, 28, 39, 80, 108, 124, 160, 184, 203, 219, 250, 282, 296, 363, 392, 420, 428, 453, 466, 480, 504, 512, 532, 548, 582, 616, 650, 660, 685, 725, 746, 762, 763, 791, 798, 803, 823, 854, 862, 867, 917, 932, 954, 959, 981, 982, 985, 990, 993, 1053, 1062, 1089, 1115, 1152, 1154, 1161, 1177, 1180, 1194, 1203, 1236, 1258, 1279, 1287, 1291, 1327, 1346, 1363, 1390, 1422, 1436, 1453, 1464, 1476, 1482, 1496, 1500, 1529, 1539, 1556, 1608, 1628, 1632, 1646, 1667, 1677, 2998, 3077, 3135, 3136, 3147, 3157, 3170, 3171, 3180, 3184, 3186, 3190, 3197, 3206, 3213, 3645
Zero-point energy: 8.014 eV
Entropy at 298.15 K (vibrations below 60 cm^-1 counted as 60): 536.3 J/(mol K)
Rotational constants (GHz): 0.591, 0.250, 0.217

## CNc1ccccc1C=O, C8H9NO

Harmonic vibrations (cm^-1): 88, 120, 180, 218, 224, 282, 300, 406, 443, 485, 546, 583, 597, 670, 742, 764, 778, 855, 883, 959, 993, 1023, 1059, 1099, 1131, 1160, 1174, 1200, 1227, 1279, 1361, 1369, 1425, 1466, 1468, 1498, 1505, 1530, 1574, 1636, 1660, 1711, 2947, 3016, 3069, 3148, 3169, 3185, 3212, 3217, 3555
Zero-point energy: 4.227 eV
Entropy at 298.15 K (vibrations below 60 cm^-1 counted as 60): 386.1 J/(mol K)
Rotational constants (GHz): 1.783, 1.381, 0.782

## CNc1ccccc1C[C@@]12CCCC[C@@H]1CCC2, C17H25N

Harmonic vibrations (cm^-1): 35, 59, 69, 102, 122, 134, 173, 183, 204, 242, 249, 276, 309, 340, 348, 361, 380, 441, 458, 466, 485, 500, 548, 584, 591, 620, 632, 652, 696, 756, 763, 794, 801, 805, 832, 851, 864, 867, 892, 900, 929, 941, 952, 956, 985, 1005, 1040, 1047, 1054, 1061, 1064, 1076, 1088, 1094, 1113, 1137, 1154, 1164, 1177, 1188, 1194, 1199, 1212, 1234, 1246, 1264, 1280, 1291, 1297, 1306, 1313, 1330, 1334, 1340, 1353, 1357, 1367, 1375, 1376, 1389, 1394, 1404, 1464, 1475, 1486, 1488, 1492, 1493, 1498, 1500, 1504, 1511, 1516, 1525, 1532, 1554, 1635, 1655, 2993, 3015, 3015, 3019, 3025, 3028, 3031, 3034, 3054, 3057, 3060, 3064, 3071, 3072, 3076, 3081, 3084, 3092, 3113, 3134, 3164, 3183, 3203, 3212, 3634
Zero-point energy: 10.620 eV
Entropy at 298.15 K (vibrations below 60 cm^-1 counted as 60): 530.2 J/(mol K)
Rotational constants (GHz): 0.697, 0.296, 0.262

## CNc1ccccc1C[C@@]12CCCC[C@H]1CCC2, C17H25N

Harmonic vibrations (cm^-1): 34, 74, 75, 111, 131, 156, 171, 197, 211, 245, 260, 278, 306, 329, 353, 387, 421, 434, 439, 477, 487, 501, 507, 552, 587, 607, 622, 631, 721, 758, 763, 777, 795, 818, 844, 852, 863, 874, 877, 896, 916, 940, 951, 956, 979, 986, 1018, 1032, 1065, 1074, 1086, 1089, 1095, 1108, 1118, 1133, 1148, 1154, 1167, 1178, 1194, 1209, 1216, 1224, 1234, 1253, 1270, 1286, 1295, 1299, 1306, 1322, 1333, 1338, 1347, 1350, 1361, 1371, 1380, 1380, 1387, 1415, 1463, 1469, 1488, 1489, 1494, 1497, 1498, 1500, 1506, 1510, 1520, 1525, 1534, 1554, 1634, 1654, 2965, 2997, 3017, 3018, 3027, 3032, 3039, 3039, 3050, 3064, 3066, 3071, 3076, 3080, 3080, 3086, 3094, 3104, 3116, 3132, 3174, 3185, 3204, 3212, 3624
Zero-point energy: 10.617 eV
Entropy at 298.15 K (vibrations below 60 cm^-1 counted as 60): 524.6 J/(mol K)
Rotational constants (GHz): 0.668, 0.331, 0.245